Bonds broken and formed (computed, isolated molecules, 298.15 K, bond dissociation enthalpies in kJ/mol, ±2 kJ/mol)

CCC(=O)C=CCOC(C)=O + water (O) -> CC(=O)OCC=CC(=O)CO + methane (C)
Broken: C-C in CCC(=O)C=CCOC(C)=O 355.6, O-H in water (O) 496.4
Formed: C-O in CC(=O)OCC=CC(=O)CO 380.0, C-H in methane (C) 438.0
ΔH = 852.0 - 818.0 = 34.0 kJ/mol

CC(=O)Oc1cccc(C(=O)NCC=O)c1 + hydrogen bromide (Br) -> CC(=O)Oc1cccc(C(=O)NCBr)c1 + formaldehyde (C=O)
Broken: C-C in CC(=O)Oc1cccc(C(=O)NCC=O)c1 322.4, Br-H in hydrogen bromide (Br) 364.7
Formed: C-Br in CC(=O)Oc1cccc(C(=O)NCBr)c1 267.2, C-H in formaldehyde (C=O) 368.5
ΔH = 687.1 - 635.7 = 51.4 kJ/mol

CC(CCC1CC1)N(C)C + bromine (BrBr) -> CN(C)C(Br)CCC1CC1 + bromomethane (CBr)
Broken: C-C in CC(CCC1CC1)N(C)C 337.1, Br-Br in bromine (BrBr) 192.5
Formed: C-Br in CN(C)C(Br)CCC1CC1 298.8, C-Br in bromomethane (CBr) 293.5
ΔH = 529.6 - 592.3 = -62.7 kJ/mol

CC(C)C[SiH2][N+](=O)[O-] + hydrogen fluoride (F) -> O=[N+]([O-])[SiH2]CF + propane (CCC)
Broken: C-C in CC(C)C[SiH2][N+](=O)[O-] 359.2, F-H in hydrogen fluoride (F) 570.3
Formed: C-F in O=[N+]([O-])[SiH2]CF 428.0, C-H in propane (CCC) 411.8
ΔH = 929.5 - 839.8 = 89.7 kJ/mol

NC(C=O)C(=O)NCCl + chlorine (ClCl) -> NC(Cl)C(=O)NCCl + O=CCl
Broken: C-C in NC(C=O)C(=O)NCCl 286.5, Cl-Cl in chlorine (ClCl) 242.0
Formed: C-Cl in NC(Cl)C(=O)NCCl 285.1, C-Cl in O=CCl 347.1
ΔH = 528.5 - 632.2 = -103.7 kJ/mol

COCOC(=O)CN + hydrogen ([H][H]) -> ammonia (N) + COCOC(C)=O
Broken: N-C in COCOC(=O)CN 345.0, H-H in hydrogen ([H][H]) 435.4
Formed: N-H in ammonia (N) 448.6, C-H in COCOC(C)=O 412.2
ΔH = 780.4 - 860.8 = -80.4 kJ/mol

C#CCC(=C)C=CC1CO1 + hydrogen sulfide (S) -> C#CCC(=C)C=CS + ethylene oxide (C1CO1)
Broken: C-C in C#CCC(=C)C=CC1CO1 450.1, S-H in hydrogen sulfide (S) 380.5
Formed: C-S in C#CCC(=C)C=CS 361.8, C-H in ethylene oxide (C1CO1) 434.8
ΔH = 830.6 - 796.6 = 34.0 kJ/mol